Computed reaction energies (gas phase, 298.15 K, ±0.6 kcal/mol)

| reaction | reaction enthalpy (kcal/mol) | ΔG (kcal/mol) |
| --- | --- | --- |
| CC(C)(C)c1cccc(C=CCC(=O)O)c1 + O[N+](=O)[O-] ⇌ CC(C)(C)c1cc(C=CCC(=O)O)cc([N+](=O)[O-])c1 + O | -31.3 | -29.8 |
| CC(C)(C)c1cccc(C=CCC(=O)O)c1 + C=CC=C ⇌ CC(C)(C)c1cccc(C2CC=CCC2CC(=O)O)c1 | -38.7 | -23.2 |
| NCc1ccc(O)s1 + ClCl ⇌ NCc1cc(Cl)c(O)s1 + Cl | -29.2 | -28.5 |
| NCc1ccc(O)s1 + C ⇌ CN + Cc1ccc(O)s1 | 4.3 | 2.3 |
| COC1C=COC1 + Br ⇌ COC1COC(Br)C1 | -16.8 | -5.9 |
| COC1C=COC1 + Br ⇌ COC1COCC1Br | -12.1 | -1.5 |
| CC(C)(C)C1CC(C(N)=O)CCC1=O + CO ⇌ COC1(O)CCC(C(N)=O)CC1C(C)(C)C | -4.8 | 8.1 |
| CC(C)(C)C1CC(C(N)=O)CCC1=O + ClCl ⇌ CC(C)(C)C1C(=O)CCC(C(N)=O)C1Cl + Cl | -27.9 | -26.9 |
| O=[N+]([O-])c1ccco1 + ClCl ⇌ O=[N+]([O-])c1occc1Cl + Cl | -22.8 | -22.4 |
| O=[N+]([O-])c1ccco1 + O[N+](=O)[O-] ⇌ O=[N+]([O-])c1ccc([N+](=O)[O-])o1 + O | -21.0 | -19.5 |
| O=CCSSCCO ⇌ C=CSSCC=O + O | 12.3 | -0.9 |
| O=CCSSCCO + C#N ⇌ N#CC(O)CSSCCO | -10.5 | -0.4 |